Computed acidities (isolated molecules, 298.15 K, from a machine-learned potential, ±0.02 eV):

CS(=O)(=O)c1cccnc1N:

| ion formed | atom | deprotonation enthalpy (eV) |
| --- | --- | --- |
| CS(=O)(=O)c1cccnc1[NH-] | N | 15.117 |
| [CH2-]S(=O)(=O)c1cccnc1N | C | 15.579 |

CS(=O)(=O)c1cccnc1O:

| ion formed | atom | deprotonation enthalpy (eV) |
| --- | --- | --- |
| CS(=O)(=O)c1cccnc1[O-] | O | 14.294 |
| [CH2-]S(=O)(=O)c1cccnc1O | C | 15.262 |